Computed conformers (isolated molecules, atoms numbered as in the SMILES, hydrogens last, ±0.4 kJ/mol)

CO[C@@]12CCS[C@H]1CCc1ccn(CO)c12:

conformer: shape | energy above the lowest (kJ/mol)
1: C1-O2-C3-C4 -170°; C12-N13-C14-O15 104°; N13-C14-O15-H33 58°; hydrogen bond O15-H···O2 1.92 Å | 0.0
2: C1-O2-C3-C4 76°; C12-N13-C14-O15 -97°; N13-C14-O15-H33 60° | 10.6
3: C1-O2-C3-C4 81°; C12-N13-C14-O15 111°; N13-C14-O15-H33 -60° | 14.2
4: C1-O2-C3-C4 -30°; C12-N13-C14-O15 92°; N13-C14-O15-H33 48°; hydrogen bond O15-H···O2 1.97 Å | 16.4

CO[C@@]12CN[C@](CN)(S(=O)(=O)CNC(=O)c3ccnnc3)C[C@@H]1C2:

1: C1-O2-C3-C4 79°; N5-C6-C7-N8 -35°; C6-C7-N8-H33 -77°; N5-C6-S9-O10 71°; C6-S9-C12-N13 77°; hydrogen bond N5-H···N8 2.11 Å; hydrogen bond N8-H···O10 2.24 Å; hydrogen bond N13-H···N5 2.16 Å | 0.0
2: C1-O2-C3-C4 73°; N5-C6-C7-N8 -41°; C6-C7-N8-H33 166°; N5-C6-S9-O10 -177°; C6-S9-C12-N13 71° | 0.3
3: C1-O2-C3-C4 71°; N5-C6-C7-N8 -159°; C6-C7-N8-H33 -147°; N5-C6-S9-O10 -43°; C6-S9-C12-N13 87°; hydrogen bond N13-H···N8 1.95 Å | 7.2
4: C1-O2-C3-C4 80°; N5-C6-C7-N8 -48°; C6-C7-N8-H33 75°; N5-C6-S9-O10 162°; C6-S9-C12-N13 -96°; hydrogen bond N5-H···O15 2.01 Å | 7.9
5: C1-O2-C3-C4 72°; N5-C6-C7-N8 -38°; C6-C7-N8-H33 -75°; N5-C6-S9-O10 68°; C6-S9-C12-N13 -171°; hydrogen bond N8-H···O10 2.24 Å | 13.2

CO[C@@]12CN[C@@H](N(C)C)C[C@@H]1CC[C@@H](/C(C=O)=N/O)C2:

1: C1-O2-C3-C4 67°; N5-C6-N7-C8 173°; C13-C14-C15-C16 -163°; C14-C15-C16-O17 4°; C15-N18-O19-H43 179°; O2 on C3 axial; C20 on C3 equatorial; N7 on C6 equatorial; C12 on C11 axial; O2 on C3 equatorial; C4 on C3 axial; C10 on C11 equatorial; C15 on C14 equatorial | 0.0
2: C1-O2-C3-C4 66°; N5-C6-N7-C8 -69°; C13-C14-C15-C16 -163°; C14-C15-C16-O17 4°; C15-N18-O19-H43 179°; O2 on C3 axial; C20 on C3 equatorial; N7 on C6 equatorial; C12 on C11 axial; O2 on C3 equatorial; C4 on C3 axial; C10 on C11 equatorial; C15 on C14 equatorial | 2.0
3: C1-O2-C3-C4 66°; N5-C6-N7-C8 173°; C13-C14-C15-C16 61°; C14-C15-C16-O17 3°; C15-N18-O19-H43 180°; O2 on C3 axial; C20 on C3 equatorial; N7 on C6 equatorial; C12 on C11 axial; O2 on C3 equatorial; C4 on C3 axial; C10 on C11 equatorial; C15 on C14 equatorial | 3.9
4: C1-O2-C3-C4 66°; N5-C6-N7-C8 -68°; C13-C14-C15-C16 61°; C14-C15-C16-O17 180°; C15-N18-O19-H43 0°; O2 on C3 axial; C20 on C3 equatorial; N7 on C6 equatorial; C12 on C11 axial; O2 on C3 equatorial; C4 on C3 axial; C10 on C11 equatorial; C15 on C14 equatorial; hydrogen bond O19-H···O17 1.71 Å | 9.4

CO[C@@]12CN[C@@H](N(C)C)C[C@@H]1CC[C@H](/C(C=O)=N\O)C2:

1: C1-O2-C3-C4 -70°; N5-C6-N7-C8 -179°; C13-C14-C15-C16 114°; C14-C15-C16-O17 -1°; C15-N18-O19-H43 -180° | 0.0
2: C1-O2-C3-C4 74°; N5-C6-N7-C8 -63°; C13-C14-C15-C16 123°; C14-C15-C16-O17 3°; C15-N18-O19-H43 180° | 0.8
3: C1-O2-C3-C4 43°; N5-C6-N7-C8 58°; C13-C14-C15-C16 113°; C14-C15-C16-O17 0°; C15-N18-O19-H43 179° | 4.5
4: C1-O2-C3-C4 -52°; N5-C6-N7-C8 68°; C13-C14-C15-C16 125°; C14-C15-C16-O17 0°; C15-N18-O19-H43 179° | 8.9
5: C1-O2-C3-C4 75°; N5-C6-N7-C8 75°; C13-C14-C15-C16 123°; C14-C15-C16-O17 2°; C15-N18-O19-H43 -180° | 10.4